**Molecules in contact (computed, isolated molecules, best geometry found, against the relaxed molecules far apart, ±0.004 eV)**

pair                                              interaction energy (eV)  closest contact
c1ccccc1 (benzene) with CC(C)(C)C (neopentane)    -0.119                   H···H 2.86 Å
CNC (dimethylamine) with CN(C)C (trimethylamine)  -0.223                   H···N 2.17 Å
C=NC(=O)CO with O=c1cccc[nH]1 (2-pyridone)        -0.605                   H···O 1.72 Å